Computed conformers of O/N=C(/NO)c1cc(/C(C#CCl)=N/c2oncc2Cl)ccc1S (gas phase, atoms numbered as in the SMILES, hydrogens last, ±0.1 kcal/mol):

conformer,shape,ΔE (kcal/mol)
1,H24-O1-N2-C3 -177°; N2-C3-N4-O5 130°; C3-N4-O5-H26 115°; N2-C3-C6-C7 -49°; C7-C8-C9-C10 -1°,0.00
2,H24-O1-N2-C3 179°; N2-C3-N4-O5 -125°; C3-N4-O5-H26 -121°; N2-C3-C6-C7 -117°; C7-C8-C9-C10 179°,0.26
3,H24-O1-N2-C3 171°; N2-C3-N4-O5 -9°; C3-N4-O5-H26 -9°; N2-C3-C6-C7 -116°; C7-C8-C9-C10 2°; hydrogen bond O5-H···N2 1.98 Å,0.56
4,H24-O1-N2-C3 -171°; N2-C3-N4-O5 9°; C3-N4-O5-H26 8°; N2-C3-C6-C7 115°; C7-C8-C9-C10 -180°; hydrogen bond O5-H···N2 1.98 Å,0.83